Bond lengths and angles (calculated, gas phase, atoms numbered as in the SMILES, hydrogens last)

**NC/C(F)=N\O**

bond: length (Å)
- N1-C2: 1.458
- C2-C3: 1.499
- C3-F4: 1.334
- C3=N5: 1.267
- N5-O6: 1.409
- N1-H7: 1.011
- N1-H8: 1.011
- C2-H9: 1.087
- C2-H10: 1.088
- O6-H11: 0.959

angle: value (degrees)
- N1-C2-C3: 114.5
- C2-C3-F4: 115.9
- C2-C3-N5: 128.9
- F4-C3-N5: 115.2
- C3-N5-O6: 109.2

**NC/C(O)=N/O**

bond: length (Å)
- N1-C2: 1.457
- C2-C3: 1.495
- C3-O4: 1.342
- C3=N5: 1.279
- N5-O6: 1.423
- N1-H7: 1.011
- N1-H8: 1.012
- C2-H9: 1.087
- C2-H10: 1.090
- O4-H11: 0.967
- O6-H12: 0.958

angle: value (degrees)
- N1-C2-C3: 114.4
- C2-C3-O4: 115.1
- C2-C3-N5: 120.4
- O4-C3-N5: 124.5
- C3-N5-O6: 108.6

**NCC/C(=N/O)C(F)(F)F**

bond: length (Å)
- N1-C2: 1.452
- C2-C3: 1.539
- C3-C4: 1.494
- C4=N5: 1.278
- N5-O6: 1.389
- C4-C7: 1.519
- C7-F8: 1.334
- C7-F9: 1.339
- C7-F10: 1.330
- N1-H11: 1.012
- N1-H12: 1.011
- C2-H13: 1.090
- C2-H14: 1.090
- C3-H15: 1.091
- C3-H16: 1.089
- O6-H17: 0.960

angle: value (degrees)
- N1-C2-C3: 115.5
- C2-C3-C4: 112.4
- C3-C4-N5: 118.1
- C3-C4-C7: 119.3
- N5-C4-C7: 122.5
- C4-N5-O6: 113.0
- C4-C7-F8: 111.7
- C4-C7-F9: 110.2
- C4-C7-F10: 112.3
- F8-C7-F9: 107.0
- F8-C7-F10: 108.3
- F9-C7-F10: 107.1

**NCC/C(=N/O)[C@H]1CO1**

bond: length (Å)
- N1-C2: 1.455
- C2-C3: 1.537
- C3-C4: 1.495
- C4=N5: 1.280
- N5-O6: 1.410
- C4-C7: 1.485
- C7-C8: 1.467
- C8-O9: 1.424
- O9-C7: 1.431
- N1-H10: 1.012
- N1-H11: 1.012
- C2-H12: 1.089
- C2-H13: 1.090
- C3-H14: 1.090
- C3-H15: 1.092
- O6-H16: 0.959
- C7-H17: 1.081
- C8-H18: 1.081
- C8-H19: 1.083

angle: value (degrees)
- N1-C2-C3: 115.4
- C2-C3-C4: 112.0
- C3-C4-N5: 117.5
- C3-C4-C7: 119.7
- N5-C4-C7: 122.8
- C4-N5-O6: 111.3
- C4-C7-C8: 119.9
- C4-C7-O9: 115.8
- C8-C7-O9: 58.8
- C7-C8-O9: 59.3
- C8-O9-C7: 61.8

**NCC/C(=N/O)OC(F)(F)F**

bond: length (Å)
- N1-C2: 1.459
- C2-C3: 1.521
- C3-C4: 1.496
- C4=N5: 1.270
- N5-O6: 1.393
- C4-O7: 1.382
- O7-C8: 1.350
- C8-F9: 1.317
- C8-F10: 1.330
- C8-F11: 1.334
- N1-H12: 1.011
- N1-H13: 1.010
- C2-H14: 1.094
- C2-H15: 1.089
- C3-H16: 1.091
- C3-H17: 1.090
- O6-H18: 0.960

angle: value (degrees)
- N1-C2-C3: 110.7
- C2-C3-C4: 113.2
- C3-C4-N5: 120.9
- C3-C4-O7: 120.5
- N5-C4-O7: 118.4
- C4-N5-O6: 112.7
- C4-O7-C8: 120.2
- O7-C8-F9: 107.4
- O7-C8-F10: 112.3
- O7-C8-F11: 112.7
- F9-C8-F10: 108.8
- F9-C8-F11: 108.1
- F10-C8-F11: 107.5

**NCC/C(=N\O)OC(F)(F)F**

bond: length (Å)
- N1-C2: 1.453
- C2-C3: 1.538
- C3-C4: 1.486
- C4=N5: 1.269
- N5-O6: 1.404
- C4-O7: 1.379
- O7-C8: 1.362
- C8-F9: 1.323
- C8-F10: 1.325
- C8-F11: 1.323
- N1-H12: 1.012
- N1-H13: 1.012
- C2-H14: 1.089
- C2-H15: 1.089
- C3-H16: 1.087
- C3-H17: 1.091
- O6-H18: 0.960

angle: value (degrees)
- N1-C2-C3: 115.6
- C2-C3-C4: 111.2
- C3-C4-N5: 129.8
- C3-C4-O7: 111.4
- N5-C4-O7: 118.8
- C4-N5-O6: 111.0
- C4-O7-C8: 120.7
- O7-C8-F9: 112.7
- O7-C8-F10: 112.5
- O7-C8-F11: 106.2
- F9-C8-F10: 108.6
- F9-C8-F11: 108.4
- F10-C8-F11: 108.3